Calculated reaction thermochemistry (isolated molecules, 298.15 K, ±0.03 eV):

{"reaction": "CC(=O)OC1NC(=O)NC1=O + methane, C = ethane, CC + O=COC1NC(=O)NC1=O", "type": "exchange of groups with methane", "reaction_enthalpy_ev": 0.478}
{"reaction": "CC(=O)OC1NC(=O)NC1=O + chlorine, ClCl = O=C1NC(=O)C(OC(=O)CCl)N1 + hydrogen chloride, Cl", "type": "chlorination of a saturated carbon", "reaction_enthalpy_ev": -0.957}
{"reaction": "CC(C)(C)C1NC(=O)NC1=O + methane, C = ethane, CC + CC(C)C1NC(=O)NC1=O", "type": "exchange of groups with methane", "reaction_enthalpy_ev": 0.209}
{"reaction": "CC(C)(C)C1NC(=O)NC1=O + chlorine, ClCl = CC(C)(C)C1(Cl)NC(=O)NC1=O + hydrogen chloride, Cl", "type": "chlorination of a saturated carbon", "reaction_enthalpy_ev": -1.232}